Proton affinities, calculated (gas phase, 298.15 K, machine-learned potential, ±0.6 kcal/mol)

**CC(C)(C)c1ccc(Cl)nc1**

ion formed,atom,proton affinity (kcal/mol)
CC(C)(C)c1ccc(Cl)[nH+]c1,N,221.7

**C#Cc1cc(C=Nc2nncs2)ccc1SC(=O)Nc1ccc[nH]1**

ion formed,atom,proton affinity (kcal/mol)
C#Cc1cc(C=Nc2[nH+]ncs2)ccc1SC(=O)Nc1ccc[nH]1,N,222.9
C#Cc1cc(C=Nc2n[nH+]cs2)ccc1SC(=O)Nc1ccc[nH]1,N,216.8
C#Cc1cc(C=Nc2nncs2)ccc1SC(=[OH+])Nc1ccc[nH]1,O,215.3
C#Cc1cc(C=[NH+]c2nncs2)ccc1SC(=O)Nc1ccc[nH]1,N,215.2
C#Cc1cc(C=Nc2nncs2)ccc1[SH+]C(=O)Nc1ccc[nH]1,S,192.7

**C#CCOC(=O)CS**

ion formed,atom,proton affinity (kcal/mol)
C#CCOC(=[OH+])CS,O,194.9
C#CCOC(=O)C[SH2+],S,189.8
C#CC[OH+]C(=O)CS,O,179.0

**N=C(O)CBr**

ion formed,atom,proton affinity (kcal/mol)
[NH2+]=C(O)CBr,N,214.0
N=C([OH2+])CBr,O,171.3

**CSCCC(CF)OC(C)=O**

ion formed,atom,proton affinity (kcal/mol)
C[SH+]CCC(CF)OC(C)=O,S,209.8
CSCCC(CF)OC(C)=[OH+],O,202.7

**COC1CCCc2c(C=Nc3ccc(N)cc3C(N)=O)ncnc21**

ion formed,atom,proton affinity (kcal/mol)
COC1CCCc2c(C=[NH+]c3ccc(N)cc3C(N)=O)ncnc21,N,238.3
COC1CCCc2c1nc[nH+]c2C=Nc1ccc(N)cc1C(N)=O,N,236.4
COC1CCCc2c(C=Nc3ccc(N)cc3C(N)=O)nc[nH+]c21,N,230.8
COC1CCCc2c(C=Nc3ccc([NH3+])cc3C(N)=O)ncnc21,N,211.1

**C=CCCS(=O)(=O)O**

ion formed,atom,proton affinity (kcal/mol)
C=CCCS(=O)(O)=[OH+],O,188.8
C=CCCS(=O)(=O)[OH2+],O,174.6

**c1cc(OC2CCCCC2)c2ccnnc2c1**

ion formed,atom,proton affinity (kcal/mol)
c1cc(OC2CCCCC2)c2ccn[nH+]c2c1,N,231.4
c1cc(OC2CCCCC2)c2cc[nH+]nc2c1,N,231.2
c1cc([OH+]C2CCCCC2)c2ccnnc2c1,O,189.5

**C#CCOc1cccc(C(C)(C)C)c1**

ion formed,atom,proton affinity (kcal/mol)
C#CC[OH+]c1cccc(C(C)(C)C)c1,O,191.1

**N#CC1(CC(Cl)OCO)CCCN1**

ion formed,atom,proton affinity (kcal/mol)
N#CC1(CC(Cl)OCO)CCC[NH2+]1,N,219.0
[NH+]#CC1(CC(Cl)OCO)CCCN1,N,197.3

**N#CCC(O)C(=O)Cc1ccc(Cl)cc1**

ion formed,atom,proton affinity (kcal/mol)
[NH+]#CCC(O)C(=O)Cc1ccc(Cl)cc1,N,193.9
N#CCC(O)C(=[OH+])Cc1ccc(Cl)cc1,O,192.8
N#CCC([OH2+])C(=O)Cc1ccc(Cl)cc1,O,185.5